Computed electron affinities of radicals (isolated molecules, 298.15 K, machine-learned potential, ±0.5 kcal/mol)

radical,anion,electron affinity (kcal/mol)
[CH2]C(=O)NC(C)CCF,[CH2-]C(=O)NC(C)CCF,38.6
CC(=O)[N]C(C)CCF,CC(=O)[N-]C(C)CCF,66.1
[CH2]C(=O)NC(C)CCS,[CH2-]C(=O)NC(C)CCS,38.6
CC(=O)[N]C(C)CCS,CC(=O)[N-]C(C)CCS,70.2
CC(=O)NC(C)CC[S],CC(=O)NC(C)CC[S-],61.1
[CH2]C(=O)NC(C)CCS(C)(=O)=O,[CH2-]C(=O)NC(C)CCS(C)(=O)=O,45.9
CC(=O)[N]C(C)CCS(C)(=O)=O,CC(=O)[N-]C(C)CCS(C)(=O)=O,75.0
CC(=O)NC(C)C[CH]S(C)(=O)=O,CC(=O)NC(C)C[CH-]S(C)(=O)=O,55.3
[CH2]S(=O)(=O)CCC(C)NC(C)=O,[CH2-]S(=O)(=O)CCC(C)NC(C)=O,62.7
[CH2]C(=O)NC(C)CC[N+](=O)[O-],[CH2-]C(=O)NC(C)CC[N+](=O)[O-],46.1
CC(=O)[N]C(C)CC[N+](=O)[O-],CC(=O)[N-]C(C)CC[N+](=O)[O-],73.5